**(CaCO3)2 clusters (±0.5 kcal/mol), calculated**

isomer  shape      neighbours per atom  relative energy (kcal/mol)
A       flattened  2.8                  0
B       compact    2.8                  8
C       long       2.4                  27
D       compact    2.4                  50
E       flattened  2.4                  53

Isomer A (Å):
C (-0.13, -1.45, 0.89); O (0.69, 2.20, -0.81); O (-1.45, 1.72, -1.38); Ca (1.51, 0.39, 0.25); O (1.11, -1.72, 0.98); O (0.15, 0.18, -1.55); C (-0.21, 1.44, -1.29); O (-0.49, -0.18, 1.15); O (-1.03, -2.21, 0.41); Ca (-1.86, -0.39, -0.65)

Neighbours:
C: 2 with 3 O
Ca: 2 with 4 O
O: 4 with 1 C and 1 Ca, 2 with 1 C and 2 Ca

Isomer B (Å):
O 0.152 -1.663 -1.008
O 0.251 -0.355 0.775
C -0.262 -1.426 0.171
O -0.953 -2.209 0.897
Ca 2.170 -0.885 -0.358
C 2.704 -2.430 1.592
O 3.231 -2.699 0.467
Ca 0.465 -1.736 2.591
O 2.122 -3.254 2.367
O 2.561 -1.138 1.885

Neighbours:
C: 2 with 3 O
Ca: 2 with 4 O
O: 4 with 1 C and 1 Ca, 2 with 1 C and 2 Ca

Isomer C (Å):
10
C2Ca2O6
C      -0.500     -1.131      1.439
O       0.412      0.849     -1.531
O      -0.895      1.685     -3.145
Ca      1.314      0.157      0.168
O       0.616     -1.696      1.236
O      -1.802      0.773     -1.313
C      -0.768      1.136     -2.071
O      -0.492      0.212      1.503
O      -1.637     -1.691      1.446
Ca     -2.501      0.151      0.495

Neighbours:
C: 2 with 3 O
Ca: 2 with 3 O
O: 4 with 1 C and 1 Ca, 1 with 1 C, 1 with 1 C and 2 Ca


**(PbO)3 clusters (±0.05 eV)**

isomer	shape	neighbours per atom	relative energy (eV)
A	flattened	2.3	0.0
B	flat	2.0	0.0
C	compact	2.7	0.1
D	compact	2.3	0.2
E	long	2.3	2.2
F	flat	1.7	2.5
G	round	2.7	2.8

Isomer A (Å):
6
Pb3O3
Pb      1.243     -0.107      3.518
Pb     -0.321     -1.495      0.938
O       0.247      0.391      1.822
O       1.154     -2.115      2.728
Pb      2.632     -2.945      1.391
O       1.486     -2.121     -0.066

Neighbours:
O: 2 with 2 Pb, 1 with 3 Pb
Pb: 2 with 2 O, 1 with 3 O

Isomer B (Å):
6
Pb3O3
Pb      0.850     -1.731     -2.131
O      -0.943     -0.899     -1.510
O       1.804     -2.003     -0.313
Pb     -1.877     -0.336      0.251
O      -0.432     -0.841      1.647
Pb      1.461     -1.681      1.704

Neighbours:
O: 3 with 2 Pb
Pb: 3 with 2 O

Isomer C (Å):
atom,x,y,z
O,0.141,-2.357,-1.266
Pb,-0.037,-0.338,-0.817
Pb,-0.796,-0.243,2.363
Pb,-0.298,-2.997,0.661
O,0.835,-1.014,1.274
O,-1.710,-1.103,0.669

Neighbours:
O: 2 with 3 Pb, 1 with 2 Pb
Pb: 2 with 3 O, 1 with 2 O


**(ScF3)3 clusters (machine-learned potential, ±0.5 kcal/mol)**

| isomer | shape | neighbours per atom | relative energy (kcal/mol) |
| --- | --- | --- | --- |
| A | compact | 2.5 | 0 |
| B | compact | 2.5 | 5 |
| C | long | 2.2 | 9 |
| D | compact | 2.3 | 10 |
| E | compact | 2.3 | 11 |

Isomer A (Å):
F -0.097 0.381 -1.947
F 0.774 -1.558 -0.897
F 3.251 0.388 -2.032
F -1.462 0.947 0.234
Sc 0.132 0.907 1.514
F 0.015 1.734 3.132
F -2.537 -1.821 -1.316
F 1.854 -0.057 0.979
F -0.592 -0.992 1.283
F 0.982 1.881 -0.070
Sc 1.730 0.244 -1.040
Sc -1.132 -0.850 -0.684

Neighbours:
F: 6 with 2 Sc, 3 with 1 Sc
Sc: 3 with 5 F

Isomer B (Å):
atom,x,y,z
Sc,1.499,0.630,-2.152
Sc,0.344,-0.501,0.301
F,0.192,1.384,-0.662
Sc,1.753,2.518,0.596
F,-0.562,-1.816,1.175
F,1.027,0.838,1.595
F,2.210,-0.378,-0.523
F,0.687,3.996,0.778
F,2.417,2.198,-1.355
F,0.104,-0.800,-1.709
F,1.845,0.540,-3.938
F,3.361,2.719,1.449

Neighbours:
F: 4 with 1 Sc, 4 with 2 Sc, 1 with 3 Sc
Sc: 3 with 5 F

Isomer C (Å):
F -1.062 -1.816 1.708
F -0.406 -0.454 -1.038
Sc 0.128 -0.909 0.653
F 3.484 -1.537 5.976
F 2.015 -1.619 0.820
F 3.266 0.663 3.645
Sc 4.407 -0.662 4.659
F 1.127 0.535 1.657
Sc 3.037 -0.154 1.795
F 4.087 0.724 0.609
F 4.156 -1.499 2.834
F 6.106 -0.096 5.038

Neighbours:
F: 5 with 1 Sc, 4 with 2 Sc
Sc: 2 with 4 F, 1 with 5 F


**LiAlO2 clusters (±0.5 kcal/mol)**

isomer: A, B, C, D, E
shape: straight, flat, flat, straight, straight
neighbours per atom: 1.5, 2.0, 2.5, 1.5, 1.5
relative energy (kcal/mol): 0, 16, 56, 95, 110

Isomer A (Å):
O (-2.27, -1.62, -2.52); Al (-1.40, -0.48, -1.80); O (-0.51, 0.69, -1.07); Li (0.38, 1.86, -0.34)

Neighbours:
Al: 1 with 2 O
Li: 1 with 1 O
O: 1 with 1 Al, 1 with 1 Al and 1 Li

Isomer B (Å):
Al (0.36, -0.55, 0.11); O (-0.22, -0.06, -1.33); O (0.57, 0.51, 1.34); Li (-0.17, 1.59, -0.19)

Neighbours:
Al: 1 with 2 O
Li: 1 with 2 O
O: 2 with 1 Al and 1 Li

Isomer C (Å):
Li 0.889 1.094 0.878
O -0.300 0.554 -0.305
O 0.849 -0.466 0.060
Al -0.529 -1.154 -0.941

Neighbours:
Al: 1 with 2 O
Li: 1 with 2 O
O: 2 with 1 Al and 1 Li and 1 O